Enthalpies of homolysis (computed, isolated molecules, 298.15 K, from a machine-learned potential, ±2 kJ/mol)

**NCCC=CCBr**

bond: radicals formed | enthalpy of homolysis (kJ/mol)
- C-N: amino radical ([NH2]) + [CH2]CC=CCBr | 363
- C-C: [CH2]N + [CH2]C=CCBr | 283
- C-C: [CH2]CN + [CH]=CCBr | 431
- C-C: [CH]=CCCN + [CH2]Br | 425
- C-Br: [CH2]C=CCCN + bromine atom ([Br]) | 238
- N-H: [NH]CCC=CCBr + hydrogen atom ([H]) | 421
- C-H: N[CH]CC=CCBr + hydrogen atom ([H]) | 383
- C-H: NC[CH]C=CCBr + hydrogen atom ([H]) | 356
- C-H: NCC[C]=CCBr + hydrogen atom ([H]) | 454
- C-H: NCCC=[C]CBr + hydrogen atom ([H]) | 462
- C-H: NCCC=C[CH]Br + hydrogen atom ([H]) | 364

**C#CC(O)C(=O)C[N+](=O)[O-]**

- C-C: [C]#C + O=C([CH]O)C[N+](=O)[O-] | 421
- C-O: C#C[CH]C(=O)C[N+](=O)[O-] + hydroxyl radical ([OH]) | 319
- C-C: C#C[CH]O + O=[C]C[N+](=O)[O-] | 285
- C-C: C#CC(O)[C]=O + [CH2][N+](=O)[O-] | 342
- C-H: [C]#CC(O)C(=O)C[N+](=O)[O-] + hydrogen atom ([H]) | 558
- C-H: C#C[C](O)C(=O)C[N+](=O)[O-] + hydrogen atom ([H]) | 299
- O-H: C#CC([O])C(=O)C[N+](=O)[O-] + hydrogen atom ([H]) | 454
- C-H: C#CC(O)C(=O)[CH][N+](=O)[O-] + hydrogen atom ([H]) | 400
- C-N: C#CC(O)C([CH2])=O + O=[N+][O-] | 205

**FC(F)(F)c1cocc1C(F)(F)F**

- C-F: fluorine atom ([F]) + F[C](F)c1cocc1C(F)(F)F | 504
- C-C: F[C](F)F + FC(F)(F)c1[c]coc1 | 483
- C-H: FC(F)(F)c1[c]occ1C(F)(F)F + hydrogen atom ([H]) | 511

**CSC(=O)CC(=O)C(C)(C)C**

- C-S: methyl radical ([CH3]) + CC(C)(C)C(=O)CC(=O)[S] | 319
- C-S: C[S] + CC(C)(C)C(=O)C[C]=O | 313
- C-C: CS[C]=O + [CH2]C(=O)C(C)(C)C | 313
- C-C: [CH2]C(=O)SC + CC(C)(C)[C]=O | 314
- C-C: CSC(=O)C[C]=O + tert-butyl radical (C[C](C)C) | 337
- C-C: CSC(=O)CC(=O)[C](C)C + methyl radical ([CH3]) | 320
- C-H: [CH2]SC(=O)CC(=O)C(C)(C)C + hydrogen atom ([H]) | 400
- C-H: CSC(=O)[CH]C(=O)C(C)(C)C + hydrogen atom ([H]) | 391
- C-H: [CH2]C(C)(C)C(=O)CC(=O)SC + hydrogen atom ([H]) | 421

**NCCS(=O)(=O)NCCl**

- C-N: amino radical ([NH2]) + [CH2]CS(=O)(=O)NCCl | 369
- C-C: [CH2]N + [CH2]S(=O)(=O)NCCl | 371
- C-S: [CH2]CN + O=[S](=O)NCCl | 334
- N-S: NCC[S](=O)=O + [NH]CCl | 325
- C-N: [NH]S(=O)(=O)CCN + [CH2]Cl | 382
- C-Cl: [CH2]NS(=O)(=O)CCN + chlorine atom ([Cl]) | 344
- N-H: [NH]CCS(=O)(=O)NCCl + hydrogen atom ([H]) | 424
- C-H: N[CH]CS(=O)(=O)NCCl + hydrogen atom ([H]) | 381
- C-H: NC[CH]S(=O)(=O)NCCl + hydrogen atom ([H]) | 424
- N-H: NCCS(=O)(=O)[N]CCl + hydrogen atom ([H]) | 452
- C-H: NCCS(=O)(=O)N[CH]Cl + hydrogen atom ([H]) | 406

**c1cnc2ccoc2c1**

- C-H: [c]1cnc2ccoc2c1 + hydrogen atom ([H]) | 475
- C-H: [c]1ccc2occc2n1 + hydrogen atom ([H]) | 453
- C-H: [c]1coc2cccnc12 + hydrogen atom ([H]) | 506
- C-H: [c]1cc2ncccc2o1 + hydrogen atom ([H]) | 499
- C-H: [c]1ccnc2ccoc12 + hydrogen atom ([H]) | 477